**Calculated bond strengths (gas phase, 298.15 K, ±0.02 eV)**

N#CC(N)Cc1ccc(Cl)cc1:

bond: radicals formed; bond dissociation enthalpy (eV)
C-C: [C]#N + N[CH]Cc1ccc(Cl)cc1; 4.869
C-N: N#C[CH]Cc1ccc(Cl)cc1 + [NH2]; 3.451
C-C: N#C[CH]N + [CH2]c1ccc(Cl)cc1; 2.719
C-C: [CH2]C(N)C#N + Clc1cc[c]cc1; 4.589
C-Cl: N#CC(N)Cc1cc[c]cc1 + [Cl]; 4.206
C-H: N#C[C](N)Cc1ccc(Cl)cc1 + [H]; 3.612
N-H: N#CC([NH])Cc1ccc(Cl)cc1 + [H]; 4.496
C-H: N#CC(N)[CH]c1ccc(Cl)cc1 + [H]; 3.994
C-H: N#CC(N)Cc1[c]cc(Cl)cc1 + [H]; 4.918
C-H: N#CC(N)Cc1c[c]c(Cl)cc1 + [H]; 4.971

CC(C)(C)CN=CCC(=O)O:

C-C: [CH3] + C[C](C)CN=CCC(=O)O; 3.834
C-C: C[C](C)C + [CH2]N=CCC(=O)O; 3.383
C-N: [CH2]C(C)(C)C + [N]=CCC(=O)O; 3.433
C-C: [CH]=NCC(C)(C)C + [CH2]C(=O)O; 3.776
C-C: [CH2]C=NCC(C)(C)C + O=[C]O; 3.569
C-O: CC(C)(C)CN=CC[C]=O + [OH]; 4.805
C-H: [CH2]C(C)(C)CN=CCC(=O)O + [H]; 4.453
C-H: CC(C)(C)[CH]N=CCC(=O)O + [H]; 3.833
C-H: CC(C)(C)CN=[C]CC(=O)O + [H]; 4.273
C-H: CC(C)(C)CN=C[CH]C(=O)O + [H]; 3.734
O-H: CC(C)(C)CN=CCC([O])=O + [H]; 4.837

COC(=O)CC(C(=O)NCCN)S(C)(=O)=O:

C-O: [CH3] + CS(=O)(=O)C(CC([O])=O)C(=O)NCCN; 3.862
C-O: C[O] + CS(=O)(=O)C(C[C]=O)C(=O)NCCN; 4.413
C-C: CO[C]=O + [CH2]C(C(=O)NCCN)S(C)(=O)=O; 3.999
C-C: [CH2]C(=O)OC + CS(=O)(=O)[CH]C(=O)NCCN; 3.813
C-C: COC(=O)C[CH]S(C)(=O)=O + NCCN[C]=O; 3.869
C-N: COC(=O)CC([C]=O)S(C)(=O)=O + [NH]CCN; 4.475
C-N: COC(=O)CC(C([NH])=O)S(C)(=O)=O + [CH2]CN; 4.400
C-C: [CH2]NC(=O)C(CC(=O)OC)S(C)(=O)=O + [CH2]N; 3.362
C-N: [CH2]CNC(=O)C(CC(=O)OC)S(C)(=O)=O + [NH2]; 3.812
C-S: COC(=O)C[CH]C(=O)NCCN + C[S](=O)=O; 2.919
C-S: COC(=O)CC(C(=O)NCCN)[S](=O)=O + [CH3]; 3.221
C-H: [CH2]OC(=O)CC(C(=O)NCCN)S(C)(=O)=O + [H]; 4.355
C-H: COC(=O)[CH]C(C(=O)NCCN)S(C)(=O)=O + [H]; 4.143
C-H: COC(=O)C[C](C(=O)NCCN)S(C)(=O)=O + [H]; 4.201
N-H: COC(=O)CC(C(=O)[N]CCN)S(C)(=O)=O + [H]; 4.787
C-H: COC(=O)CC(C(=O)N[CH]CN)S(C)(=O)=O + [H]; 4.089
C-H: COC(=O)CC(C(=O)NC[CH]N)S(C)(=O)=O + [H]; 3.975
N-H: COC(=O)CC(C(=O)NCC[NH])S(C)(=O)=O + [H]; 4.411
C-H: [CH2]S(=O)(=O)C(CC(=O)OC)C(=O)NCCN + [H]; 4.523

O=CCOC(=O)c1cccc(O)c1:

C-C: [CH]=O + [CH2]OC(=O)c1cccc(O)c1; 3.487
C-O: [CH2]C=O + [O]C(=O)c1cccc(O)c1; 3.466
C-O: [O]CC=O + O=[C]c1cccc(O)c1; 4.341
C-C: O=[C]OCC=O + Oc1c[c]ccc1; 4.742
C-O: O=CCOC(=O)c1c[c]ccc1 + [OH]; 4.853
C-H: O=[C]COC(=O)c1cccc(O)c1 + [H]; 3.877
C-H: O=C[CH]OC(=O)c1cccc(O)c1 + [H]; 3.810
C-H: O=CCOC(=O)c1[c]ccc(O)c1 + [H]; 4.976
C-H: O=CCOC(=O)c1c[c]cc(O)c1 + [H]; 4.903
C-H: O=CCOC(=O)c1cc[c]c(O)c1 + [H]; 4.938
O-H: [O]c1cccc(C(=O)OCC=O)c1 + [H]; 3.861
C-H: O=CCOC(=O)c1[c]c(O)ccc1 + [H]; 4.972

NCC=CC(=O)CCl:

C-N: [NH2] + [CH2]C=CC(=O)CCl; 2.952
C-C: [CH2]N + [CH]=CC(=O)CCl; 4.130
C-C: [CH]=CCN + O=[C]CCl; 4.209
C-C: NCC=C[C]=O + [CH2]Cl; 3.434
C-Cl: [CH2]C(=O)C=CCN + [Cl]; 3.288
N-H: [NH]CC=CC(=O)CCl + [H]; 4.355
C-H: N[CH]C=CC(=O)CCl + [H]; 3.086
C-H: NC[C]=CC(=O)CCl + [H]; 4.699
C-H: NCC=[C]C(=O)CCl + [H]; 4.723
C-H: NCC=CC(=O)[CH]Cl + [H]; 3.880

NCOC(=O)NCC1CC1:

C-N: [NH2] + [CH2]OC(=O)NCC1CC1; 3.910
C-O: [CH2]N + [O]C(=O)NCC1CC1; 3.765
C-O: NC[O] + O=[C]NCC1CC1; 4.265
C-N: NCO[C]=O + [NH]CC1CC1; 4.351
C-N: [NH]C(=O)OCN + [CH2]C1CC1; 4.001
C-C: [CH2]NC(=O)OCN + [CH]1CC1; 3.944
N-H: [NH]COC(=O)NCC1CC1 + [H]; 4.485
C-H: N[CH]OC(=O)NCC1CC1 + [H]; 4.213
N-H: NCOC(=O)[N]CC1CC1 + [H]; 4.655
C-H: NCOC(=O)N[CH]C1CC1 + [H]; 4.029
C-H: NCOC(=O)NC[C]1CC1 + [H]; 4.625
C-H: NCOC(=O)NCC1[CH]C1 + [H]; 4.718

C=CCC(O)CS(C)(=O)=O:

C-C: [CH]=C + [CH2]C(O)CS(C)(=O)=O; 4.437
C-C: [CH2]C=C + CS(=O)(=O)C[CH]O; 3.042
C-O: C=CC[CH]CS(C)(=O)=O + [OH]; 4.180
C-C: C=CC[CH]O + [CH2]S(C)(=O)=O; 3.946
C-S: [CH2]C(O)CC=C + C[S](=O)=O; 3.219
C-S: C=CCC(O)C[S](=O)=O + [CH3]; 3.141
C-H: [CH]=CCC(O)CS(C)(=O)=O + [H]; 4.823
C-H: C=[C]CC(O)CS(C)(=O)=O + [H]; 4.677
C-H: C=C[CH]C(O)CS(C)(=O)=O + [H]; 3.768
C-H: C=CC[C](O)CS(C)(=O)=O + [H]; 3.977
O-H: C=CCC([O])CS(C)(=O)=O + [H]; 4.708
C-H: C=CCC(O)[CH]S(C)(=O)=O + [H]; 4.413
C-H: [CH2]S(=O)(=O)CC(O)CC=C + [H]; 4.529

Nc1cccc(N)c1:

C-N: [NH2] + Nc1c[c]ccc1; 4.508
N-H: [NH]c1cccc(N)c1 + [H]; 3.935
C-H: Nc1[c]ccc(N)c1 + [H]; 4.953
C-H: Nc1c[c]cc(N)c1 + [H]; 4.871
C-H: Nc1[c]c(N)ccc1 + [H]; 4.941